## Computed reaction enthalpies from bond strengths (isolated molecules, 298.15 K, bond dissociation enthalpies in kcal/mol, ±0.5 kcal/mol)

C=Cc1ccnc(C(N)=O)n1 + ammonia (N) -> C=CN + NC(=O)c1ncccn1; broken C-C in C=Cc1ccnc(C(N)=O)n1 113.1, N-H in ammonia (N) 107.2; formed C-N in C=CN 102.1, C-H in NC(=O)c1ncccn1 106.7; ΔH 220.3 - 208.8 = 11.5 kcal/mol